Heats of reaction (computed, gas phase, 298.15 K, ±4 kJ/mol)

| reaction | type | heat of reaction (kJ/mol) | ΔG (kJ/mol) |
| --- | --- | --- | --- |
| CS(=O)(=O)c1nc(C#N)c(Cl)c(C(N)=O)n1 + Cl (hydrogen chloride) = CS(=O)(=O)c1nc(C#N)cc(C(N)=O)n1 + ClCl (chlorine) | reverse of the chlorination of the aromatic ring | 85 | 82 |
| N#Cc1cc(C(N)=O)nc(S(=O)(=O)CCl)n1 + Cl (hydrogen chloride) = CS(=O)(=O)c1nc(C#N)cc(C(N)=O)n1 + ClCl (chlorine) | reverse of the chlorination of a saturated carbon | 92 | 88 |